## Proton affinities (computed, isolated molecules, 298.15 K, from a machine-learned potential, ±0.02 eV)

### O=C1CC(CCl)C(=O)N1

ion formed	atom	proton affinity (eV)
O=C1CC(CCl)C(=[OH+])N1	O	8.545
O=C1NC(=[OH+])CC1CCl	O	8.499

### COc1ccc(C(CC(C)=O)=NO)cc1

ion formed	atom	proton affinity (eV)
COc1ccc(C(CC(C)=O)=[NH+]O)cc1	N	9.658
C[OH+]c1ccc(C(CC(C)=O)=NO)cc1	O	8.166

### C=C(C)C(C)(N)O

ion formed	atom	proton affinity (eV)
C=C(C)C(C)([NH3+])O	N	9.474

### CC(=N)OCCc1ccccc1

ion formed	atom	proton affinity (eV)
CC(=[NH2+])OCCc1ccccc1	N	10.026
CC(=N)[OH+]CCc1ccccc1	O	8.433

### OCc1ccc(Cc2ccccc2)cc1

ion formed	atom	proton affinity (eV)
[OH2+]Cc1ccc(Cc2ccccc2)cc1	O	8.418